Computed positions (Å), relaxed molecules. Atoms in the order of the SMILES, hydrogens last

Cl1: at (-1.081, 5.100, 2.196)
C2: at (-1.175, 3.765, 1.098)
C3: at (-1.220, 4.004, -0.269)
C4: at (-1.302, 2.929, -1.141)
C5: at (-1.321, 1.612, -0.670)
C6: at (-1.402, 0.504, -1.632)
C7: at (-0.765, -0.680, -1.564)
C8: at (0.228, -1.059, -0.572)
N9: at (0.692, -2.250, -0.549)
C10: at (1.689, -2.535, 0.421)
C11: at (2.749, -3.524, 0.016)
C12: at (1.686, -3.929, 0.991)
C13: at (-1.302, 1.404, 0.713)
C14: at (-1.224, 2.471, 1.598)
H15: at (-1.195, 5.019, -0.638)
H16: at (-1.338, 3.112, -2.207)
H17: at (-2.038, 0.680, -2.492)
H18: at (-0.950, -1.423, -2.329)
H19: at (0.590, -0.295, 0.120)
H20: at (1.985, -1.724, 1.080)
H21: at (2.675, -3.907, -0.989)
H22: at (3.748, -3.356, 0.386)
H23: at (1.956, -4.039, 2.029)
H24: at (0.904, -4.581, 0.633)
H25: at (-1.376, 0.398, 1.103)
H26: at (-1.216, 2.306, 2.666)

Bonds of each atom but hydrogen, with their lengths:
Cl1: C2 1.731
C2: Cl1 1.731, C3 1.388, C14 1.388
C3: C2 1.388, C4 1.387, H15 1.080
C4: C3 1.387, C5 1.399, H16 1.082
C5: C4 1.399, C6 1.470, C13 1.399
C6: C5 1.470, C7 1.346, H17 1.084
C7: C6 1.346, C8 1.454, H18 1.082
C8: C7 1.454, N9 1.278, H19 1.093
N9: C8 1.278, C10 1.420
C10: N9 1.420, C11 1.505, C12 1.506, H20 1.086
C11: C10 1.505, C12 1.498, H21 1.078, H22 1.078
C12: C10 1.506, C11 1.498, H23 1.078, H24 1.079
C13: C5 1.399, C14 1.388, H25 1.081
C14: C2 1.388, C13 1.388, H26 1.081

Double bonds: C6=C7, C8=N9
Aromatic bonds: C2:C3, C2:C14, C3:C4, C4:C5, C5:C13, C13:C14

C6=C7 Z: C5 and C8 on the same side
C8=N9 E: C7 and C10 on opposite sides

SMILES: Clc1ccc(/C=C\C=N\C2CC2)cc1


C1: at (-1.388, 1.978, -1.756)
C2: at (-1.432, 0.473, -1.497)
C3: at (-0.857, -0.298, -2.684)
C4: at (-0.740, 0.116, -0.213)
C5: at (-1.293, -0.380, 0.932)
C6: at (-0.344, -0.586, 1.974)
C7: at (0.929, -0.243, 1.616)
C8: at (2.189, -0.384, 2.419)
N9: at (3.054, -1.504, 2.049)
S10: at (0.961, 0.338, -0.008)
H11: at (-1.947, 2.227, -2.658)
H12: at (-1.810, 2.532, -0.920)
H13: at (-0.358, 2.310, -1.895)
H14: at (-2.475, 0.176, -1.364)
H15: at (-1.413, -0.067, -3.593)
H16: at (0.186, -0.023, -2.848)
H17: at (-0.900, -1.372, -2.513)
H18: at (-2.349, -0.589, 1.024)
H19: at (-0.590, -0.972, 2.953)
H20: at (1.906, -0.504, 3.464)
H21: at (2.782, 0.528, 2.355)
H22: at (2.518, -2.363, 2.070)
H23: at (3.366, -1.394, 1.092)

Bonds of each atom but hydrogen, with their lengths:
C1: C2 1.528, H11 1.090, H12 1.088, H13 1.091
C2: C1 1.528, C3 1.528, C4 1.502, H14 1.093
C3: C2 1.528, H15 1.090, H16 1.091, H17 1.088
C4: C2 1.502, C5 1.365, S10 1.728
C5: C4 1.365, C6 1.424, H18 1.080
C6: C5 1.424, C7 1.366, H19 1.081
C7: C6 1.366, C8 1.501, S10 1.725
C8: C7 1.501, N9 1.463, H20 1.089, H21 1.090
N9: C8 1.463, H22 1.013, H23 1.013
S10: C4 1.728, C7 1.725

Aromatic bonds: C4:C5, C4:S10, C5:C6, C6:C7, C7:S10

SMILES: CC(C)c1ccc(CN)s1


C1: at (-0.130, 2.975, -2.413)
C2: at (0.451, 2.083, -1.613)
C3: at (-0.155, 1.595, -0.331)
O4: at (-0.309, 0.182, -0.344)
C5: at (-1.310, -0.246, -1.239)
C6: at (-1.554, -1.717, -1.166)
C7: at (-0.979, -2.660, -0.415)
C8: at (0.101, -2.523, 0.579)
C9: at (0.070, -3.343, 1.794)
O10: at (0.932, -3.692, 0.715)
C11: at (0.721, 1.954, 0.845)
C12: at (1.901, 1.095, 1.196)
C13: at (0.697, 1.137, 2.101)
H14: at (-1.102, 3.388, -2.175)
H15: at (0.349, 3.323, -3.317)
H16: at (1.424, 1.670, -1.856)
H17: at (-1.143, 2.058, -0.202)
H18: at (-1.042, 0.020, -2.268)
H19: at (-2.251, 0.277, -1.017)
H20: at (-2.341, -2.039, -1.841)
H21: at (-1.332, -3.679, -0.533)
H22: at (0.641, -1.592, 0.611)
H23: at (0.568, -2.984, 2.686)
H24: at (-0.762, -4.020, 1.950)
H25: at (0.851, 3.022, 0.960)
H26: at (2.803, 1.587, 1.525)
H27: at (2.050, 0.199, 0.613)
H28: at (0.059, 0.267, 2.110)
H29: at (0.788, 1.659, 3.041)

Bonds of each atom but hydrogen, with their lengths:
C1: C2 1.332, H14 1.083, H15 1.081
C2: C1 1.332, C3 1.500, H16 1.085
C3: C2 1.500, O4 1.421, C11 1.510, H17 1.099
O4: C3 1.421, C5 1.409
C5: O4 1.409, C6 1.493, H18 1.096, H19 1.099
C6: C5 1.493, C7 1.336, H20 1.086
C7: C6 1.336, C8 1.474, H21 1.085
C8: C7 1.474, C9 1.466, O10 1.441, H22 1.077
C9: C8 1.466, O10 1.424, H23 1.083, H24 1.084
O10: C8 1.441, C9 1.424
C11: C3 1.510, C12 1.501, C13 1.499, H25 1.082
C12: C11 1.501, C13 1.507, H26 1.079, H27 1.079
C13: C11 1.499, C12 1.507, H28 1.079, H29 1.079

Double bonds: C1=C2, C6=C7

C3 [C@@H]: H17, O4, C11 clockwise seen from C2
C6=C7 Z: C5 and C8 on the same side

SMILES: C=C[C@@H](OC/C=C\[C@H]1CO1)C1CC1


C1: at (-1.232, -0.031, -2.411)
C2: at (0.077, 0.140, -2.246)
C3: at (0.722, 1.153, -1.333)
C4: at (-0.247, 2.031, -0.672)
C5: at (-1.038, 2.741, -0.101)
C6: at (-1.995, 3.608, 0.582)
C7: at (1.645, 0.479, -0.298)
C8: at (0.909, -0.419, 0.699)
C9: at (1.805, -0.763, 1.857)
C10: at (1.534, -0.454, 3.122)
C11: at (0.490, -1.721, 0.047)
O12: at (1.192, -2.377, -0.683)
O13: at (-0.739, -2.092, 0.425)
C14: at (-1.186, -3.324, -0.149)
H15: at (-1.949, 0.583, -1.882)
H16: at (-1.609, -0.788, -3.084)
H17: at (0.775, -0.496, -2.777)
H18: at (1.370, 1.781, -1.955)
H19: at (-2.138, 4.535, 0.030)
H20: at (-2.961, 3.117, 0.677)
H21: at (-1.643, 3.860, 1.581)
H22: at (2.161, 1.260, 0.261)
H23: at (2.397, -0.115, -0.821)
H24: at (0.017, 0.087, 1.071)
H25: at (2.721, -1.286, 1.604)
H26: at (2.217, -0.709, 3.920)
H27: at (0.622, 0.063, 3.389)
H28: at (-2.165, -3.506, 0.277)
H29: at (-0.500, -4.129, 0.099)
H30: at (-1.248, -3.228, -1.230)

Bonds of each atom but hydrogen, with their lengths:
C1: C2 1.330, H15 1.082, H16 1.081
C2: C1 1.330, C3 1.509, H17 1.083
C3: C2 1.509, C4 1.465, C7 1.542, H18 1.096
C4: C3 1.465, C5 1.207
C5: C4 1.207, C6 1.461
C6: C5 1.461, H19 1.088, H20 1.088, H21 1.089
C7: C3 1.542, C8 1.530, H22 1.090, H23 1.092
C8: C7 1.530, C9 1.504, C11 1.515, H24 1.091
C9: C8 1.504, C10 1.330, H25 1.085
C10: C9 1.330, H26 1.081, H27 1.082
C11: C8 1.515, O12 1.207, O13 1.338
O12: C11 1.207
O13: C11 1.338, C14 1.431
C14: O13 1.431, H28 1.083, H29 1.086, H30 1.087

Double bonds: C1=C2, C9=C10, C11=O12
Triple bond: C4#C5

C3 [C@@H]: H18, C4, C7 clockwise seen from C2
C8 [C@H]: H24, C9, C11 anticlockwise seen from C7

SMILES: C=C[C@@H](C#CC)C[C@H](C=C)C(=O)OC


F1: at (1.023, -0.641, 1.263)
C2: at (0.323, -1.365, 0.303)
N3: at (-0.430, -0.583, -0.606)
C4: at (-0.500, 0.679, -0.589)
S5: at (0.267, 1.838, 0.510)
H6: at (-0.353, -2.032, 0.835)
H7: at (1.055, -1.943, -0.258)
H8: at (-1.117, 1.152, -1.345)
H9: at (-0.267, 2.894, -0.112)

Bonds of each atom but hydrogen, with their lengths:
F1: C2 1.391
C2: F1 1.391, N3 1.416, H6 1.089, H7 1.088
N3: C2 1.416, C4 1.264
C4: N3 1.264, S5 1.772, H8 1.084
S5: C4 1.772, H9 1.337

Double bond: N3=C4

N3=C4 Z: C2 and S5 on the same side

SMILES: FC/N=C\S


O1: at (0.851, 2.512, -0.065)
C2: at (0.404, 1.602, 0.587)
C3: at (0.438, 0.152, 0.149)
C4: at (-0.971, -0.353, 0.036)
C5: at (-1.458, -1.298, 0.833)
Cl6: at (-3.079, -1.868, 0.717)
C7: at (1.208, 0.005, -1.148)
F8: at (1.338, -1.342, -1.441)
H9: at (-0.088, 1.782, 1.559)
H10: at (0.951, -0.408, 0.937)
H11: at (-1.603, 0.088, -0.726)
H12: at (-0.877, -1.790, 1.599)
H13: at (0.684, 0.484, -1.974)
H14: at (2.203, 0.435, -1.063)

Bonds of each atom but hydrogen, with their lengths:
O1: C2 1.205
C2: O1 1.205, C3 1.515, H9 1.104
C3: C2 1.515, C4 1.501, C7 1.515, H10 1.094
C4: C3 1.501, C5 1.329, H11 1.084
C5: C4 1.329, Cl6 1.722, H12 1.080
Cl6: C5 1.722
C7: C3 1.515, F8 1.385, H13 1.089, H14 1.087
F8: C7 1.385

Double bonds: O1=C2, C4=C5

C3 [C@@H]: H10, C4, C7 clockwise seen from C2
C4=C5 E: C3 and Cl6 on opposite sides

SMILES: O=C[C@@H](/C=C/Cl)CF